## Computed bond dissociation enthalpy by substituent (gas phase, 298.15 K, ±0.6 kcal/mol)

substituent: molecule | product | bond dissociation enthalpy (kcal/mol)
dimethylamino: CC(=O)CCC(C=O)N(C)C | [CH2]CC(C)=O + CN(C)[CH]C=O | 65.8
4-fluorophenyl: CC(=O)CCC(C=O)c1ccc(F)cc1 | [CH2]CC(C)=O + O=C[CH]c1ccc(F)cc1 | 72.6
4-nitrophenyl: CC(=O)CCC(C=O)c1ccc([N+](=O)[O-])cc1 | [CH2]CC(C)=O + O=C[CH]c1ccc([N+](=O)[O-])cc1 | 73.8
cyclopropyl: CC(=O)CCC(C=O)C1CC1 | [CH2]CC(C)=O + O=C[CH]C1CC1 | 77.4
methyl: CC(=O)CCC(C)C=O | [CH2]CC(C)=O + C[CH]C=O | 79.5
2-oxopropyl: CC(=O)CCC(C=O)CC(C)=O | [CH2]CC(C)=O + CC(=O)C[CH]C=O | 82.3
H: CC(=O)CCCC=O | [CH2]CC(C)=O + [CH2]C=O | 83.7